# Calculated geometry and vibrations (isolated molecules, Å, at the energy minimum)

## Nc1cccc(Br)c1NC(=O)c1nccnn1, C10H8BrN5O

Harmonic vibrations (cm^-1): 32, 37, 59, 91, 116, 151, 189, 203, 232, 297, 316, 328, 346, 370, 426, 436, 463, 502, 530, 552, 565, 637, 653, 666, 716, 729, 747, 764, 795, 834, 835, 883, 892, 897, 940, 977, 1010, 1030, 1069, 1081, 1112, 1132, 1179, 1180, 1189, 1232, 1286, 1320, 1338, 1349, 1381, 1450, 1482, 1517, 1575, 1579, 1592, 1624, 1636, 1678, 1760, 3178, 3184, 3202, 3213, 3224, 3480, 3540, 3627
Zero-point energy: 4.874 eV
Entropy at 298.15 K (vibrations below 60 cm^-1 counted as 60): 506.3 J/(mol K)
Rotational constants (GHz): 0.594, 0.249, 0.183

25
Nc1cccc(Br)c1NC(=O)c1nccnn1 C10H8BrN5O
N 1.342 0.177 -2.220
C 1.756 0.918 -1.123
C 2.905 1.713 -1.192
C 3.268 2.552 -0.153
C 2.501 2.614 1.004
C 1.372 1.817 1.086
Br 0.319 1.909 2.654
C 0.978 0.967 0.048
N -0.233 0.256 0.169
C -0.415 -1.062 -0.068
O 0.415 -1.828 -0.520
C -1.810 -1.538 0.287
N -2.091 -2.821 0.035
C -3.315 -3.183 0.376
C -4.202 -2.270 0.949
N -3.856 -1.010 1.173
N -2.626 -0.640 0.830
H 2.036 0.147 -2.949
H 1.024 -0.754 -1.974
H 3.506 1.672 -2.091
H 4.157 3.160 -0.240
H 2.772 3.255 1.828
H -0.995 0.708 0.658
H -3.602 -4.211 0.195
H -5.206 -2.547 1.236

## O=C(O)C/C=C(\C1CC1)[N+](=O)[O-], C7H9NO4

Harmonic vibrations (cm^-1): 30, 46, 62, 82, 97, 169, 196, 234, 294, 357, 417, 442, 517, 520, 586, 622, 682, 744, 759, 790, 828, 841, 881, 914, 936, 952, 985, 1035, 1068, 1092, 1108, 1128, 1144, 1193, 1206, 1229, 1245, 1302, 1349, 1374, 1385, 1434, 1479, 1485, 1519, 1590, 1730, 1820, 3072, 3150, 3154, 3172, 3175, 3204, 3239, 3252, 3767
Zero-point energy: 4.407 eV
Entropy at 298.15 K (vibrations below 60 cm^-1 counted as 60): 454.5 J/(mol K)
Rotational constants (GHz): 1.401, 0.630, 0.478

21
O=C(O)C/C=C(\C1CC1)[N+](=O)[O-] C7H9NO4
O 0.165 -2.015 2.204
C 0.302 -2.315 1.049
O -0.225 -3.430 0.509
C 1.044 -1.500 0.017
C 0.077 -0.884 -0.946
C -0.172 0.423 -1.030
C 0.359 1.541 -0.228
C -0.599 2.315 0.637
C 0.430 1.433 1.275
N -1.088 0.840 -2.122
O -1.834 0.009 -2.617
O -1.019 2.010 -2.466
H -0.715 -3.875 1.212
H 1.705 -2.170 -0.533
H 1.632 -0.751 0.534
H -0.453 -1.545 -1.618
H 1.122 2.131 -0.714
H -1.624 1.975 0.660
H -0.470 3.385 0.677
H 1.275 1.901 1.756
H 0.089 0.521 1.742